# Bond lengths and angles, computed (isolated molecules, atoms numbered as in the SMILES, hydrogens last)

## NC(=O)[C@H]1S[C@@H](OC(=O)c2cnon2)[C@H](N)[C@]1(O)Cl

| bond | length (Å) |
| --- | --- |
| N1-C2 | 1.346 |
| C2=O3 | 1.223 |
| C2-C4 | 1.518 |
| C4-S5 | 1.824 |
| S5-C6 | 1.811 |
| C6-O7 | 1.434 |
| O7-C8 | 1.344 |
| C8=O9 | 1.200 |
| C8-C10 | 1.481 |
| C10:C11 | 1.419 |
| C11:N12 | 1.300 |
| N12:O13 | 1.375 |
| O13:N14 | 1.354 |
| C6-C15 | 1.535 |
| C15-N16 | 1.449 |
| C15-C17 | 1.527 |
| C17-O18 | 1.363 |
| C17-Cl19 | 1.829 |
| C17-C4 | 1.531 |
| N14:C10 | 1.306 |

| angle | value (degrees) |
| --- | --- |
| N1-C2-O3 | 122.5 |
| N1-C2-C4 | 114.8 |
| O3-C2-C4 | 122.7 |
| C2-C4-S5 | 110.4 |
| C2-C4-C17 | 113.6 |
| S5-C4-C17 | 104.4 |
| C4-S5-C6 | 93.8 |
| S5-C6-O7 | 108.0 |
| S5-C6-C15 | 108.3 |
| O7-C6-C15 | 112.2 |
| C6-O7-C8 | 114.4 |
| O7-C8-O9 | 125.3 |
| O7-C8-C10 | 108.9 |
| O9-C8-C10 | 125.8 |

## Fc1ccc(-c2cccc(/C=C\Cl)c2)cc1

| bond | length (Å) |
| --- | --- |
| F1-C2 | 1.343 |
| C2:C3 | 1.383 |
| C3:C4 | 1.389 |
| C4:C5 | 1.397 |
| C5-C6 | 1.479 |
| C6:C7 | 1.397 |
| C7:C8 | 1.389 |
| C8:C9 | 1.387 |
| C9:C10 | 1.399 |
| C10-C11 | 1.465 |
| C11=C12 | 1.336 |
| C12-Cl13 | 1.725 |
| C10:C14 | 1.397 |
| C5:C15 | 1.397 |
| C15:C16 | 1.389 |
| C16:C2 | 1.383 |
| C14:C6 | 1.395 |

| angle | value (degrees) |
| --- | --- |
| F1-C2-C3 | 118.9 |
| F1-C2-C16 | 118.9 |
| C3-C2-C16 | 122.2 |
| C2-C3-C4 | 118.5 |
| C3-C4-C5 | 121.1 |
| C4-C5-C6 | 120.6 |
| C4-C5-C15 | 118.5 |
| C6-C5-C15 | 120.9 |
| C5-C6-C7 | 120.8 |
| C5-C6-C14 | 120.1 |
| C7-C6-C14 | 119.0 |
| C6-C7-C8 | 120.3 |
| C7-C8-C9 | 120.2 |
| C8-C9-C10 | 120.6 |